Isomers, calculated (gas phase, 298.15 K, machine-learned potential, ±0.3 kcal/mol)

C3H2FNO2

isomer	ΔH relative to the lowest isomer listed (kcal/mol)
C#CN(F)C(=O)O	0.0
O=[N+]([O-])C=C=CF	25.2

C17H27N5O

isomer	ΔH relative to the lowest isomer listed (kcal/mol)
CC(C)c1cnnc(NC(=O)N[C@H]2CN[C@H]3CCCCC[C@H]32)c1	0.0
CC(C)c1cnnc(NC(=O)N[C@H]2CN[C@H]3CCCCC[C@@H]32)c1	0.7
CC(C)c1cnnc(NC(=O)N[C@H]2CN[C@@H]3CCCCC[C@H]32)c1	1.5
CC(C)c1cnnc(NC(=O)N[C@H]2CN[C@@H]3CCCCC[C@@H]32)c1	2.7

C17H20ClF3N2O

isomer	ΔH relative to the lowest isomer listed (kcal/mol)
FC(F)(F)Oc1cccnc1/C=C/[C@]1(Cl)CCCC[C@H]2CCN[C@@H]21	0.0
FC(F)(F)Oc1cccnc1/C=C/[C@]1(Cl)CCCC[C@H]2CCN[C@H]21	2.1
FC(F)(F)Oc1cccnc1/C=C/[C@]1(Cl)CCCC[C@@H]2CCN[C@@H]21	3.1
FC(F)(F)Oc1cccnc1/C=C\[C@]1(Cl)CCCC[C@H]2CCN[C@H]21	7.8

C5H11NO3

isomer	ΔH relative to the lowest isomer listed (kcal/mol)
CC(=O)NCOCCO	0.0
CN(C)COCC(=O)O	6.2
COCCOCC(N)=O	8.7
OC[C@H]1CN(O)CCO1	45.4
CO[C@H]1CN(O)CCO1	51.3
CC(C)(C)CO[N+](=O)[O-]	80.5